Reaction enthalpies from bond strengths (calculated, isolated molecules, 298.15 K, bond dissociation enthalpies in kcal/mol, from a machine-learned potential, ±0.5 kcal/mol)

CC(=O)Oc1cc(O)no1 + bromine, BrBr -> CC(=O)OBr + Oc1cc(Br)on1; broken O-C in CC(=O)Oc1cc(O)no1 105.7, Br-Br in bromine, BrBr 46.0; formed O-Br in CC(=O)OBr 42.5, C-Br in Oc1cc(Br)on1 84.3; ΔH 151.7 - 126.8 = 24.9 kcal/mol